Isomers of C7H15OPSi, computed (gas phase, 298.15 K, ±1.9 kJ/mol)

| isomer | relative enthalpy (kJ/mol) |
| --- | --- |
| CP(C)[C@H]1CC[C@@H]([SiH3])C1=O | 0.0 |
| C=CO[C@H](/C=C/[SiH3])P(C)C | 165.2 |
| C=CO[C@H]([SiH3])/C=C/P(C)C | 177.4 |
| C=C[C@H]([SiH3])O/C=C/P(C)C | 174.9 |
| C=C[C@H](O/C=C/[SiH3])P(C)C | 158.9 |